**Conformers, computed (gas phase, atoms numbered as in the SMILES, hydrogens last, ±0.4 kJ/mol)**

CSCO[SiH2]OC(F)(F)F

conformer: shape | relative energy (kJ/mol)
- 1: C1-S2-C3-O4 67°; S2-C3-O4-Si5 60°; C3-O4-Si5-O6 61°; O4-Si5-O6-C7 -97°; Si5-O6-C7-F8 171° | 0.0
- 2: C1-S2-C3-O4 -65°; S2-C3-O4-Si5 -81°; C3-O4-Si5-O6 72°; O4-Si5-O6-C7 72°; Si5-O6-C7-F8 -156° | 0.1
- 3: C1-S2-C3-O4 -67°; S2-C3-O4-Si5 -165°; C3-O4-Si5-O6 -65°; O4-Si5-O6-C7 -161°; Si5-O6-C7-F8 87° | 8.9
- 4: C1-S2-C3-O4 68°; S2-C3-O4-Si5 167°; C3-O4-Si5-O6 66°; O4-Si5-O6-C7 174°; Si5-O6-C7-F8 57° | 9.3
- 5: C1-S2-C3-O4 68°; S2-C3-O4-Si5 -168°; C3-O4-Si5-O6 -63°; O4-Si5-O6-C7 -180°; Si5-O6-C7-F8 -54° | 9.9

C(#C[C@@H]1S[C@@H]1/C=N/[C@H]1CCCCNCC1)C1CCCCC1

- 1: S4-C5-C6-N7 144°; C6-N7-C8-C9 132°; C1 on C16 equatorial | 0.0
- 2: S4-C5-C6-N7 140°; C6-N7-C8-C9 128°; C1 on C16 equatorial | 0.1
- 3: S4-C5-C6-N7 145°; C6-N7-C8-C9 131°; C1 on C16 equatorial | 3.0
- 4: S4-C5-C6-N7 145°; C6-N7-C8-C9 133°; C1 on C16 equatorial | 3.8
- 5: S4-C5-C6-N7 143°; C6-N7-C8-C9 132°; C1 on C16 equatorial | 3.9

C(#C[C@@H]1S[C@@H]1/C=N\[C@H]1CCCCNCC1)C1CCCCC1

- 1: S4-C5-C6-N7 -164°; C6-N7-C8-C9 125°; C1 on C16 axial | 0.0
- 2: S4-C5-C6-N7 133°; C6-N7-C8-C9 124°; C1 on C16 axial | 0.4
- 3: S4-C5-C6-N7 -161°; C6-N7-C8-C9 128°; C1 on C16 axial | 0.5
- 4: S4-C5-C6-N7 87°; C6-N7-C8-C9 132°; C1 on C16 axial | 0.5
- 5: S4-C5-C6-N7 62°; C6-N7-C8-C9 129°; C1 on C16 axial | 2.5

C(#C[C@@H]1S[C@H]1/C=N/[C@@H]1CCCCNCC1)C1CCCCC1

- 1: S4-C5-C6-N7 -135°; C6-N7-C8-C9 -122°; C1 on C16 equatorial | 0.0
- 2: S4-C5-C6-N7 -134°; C6-N7-C8-C9 -122°; C1 on C16 equatorial | 0.1
- 3: S4-C5-C6-N7 -134°; C6-N7-C8-C9 -122°; C1 on C16 axial | 2.7
- 4: S4-C5-C6-N7 87°; C6-N7-C8-C9 -118°; C1 on C16 equatorial | 4.9
- 5: S4-C5-C6-N7 86°; C6-N7-C8-C9 -128°; C1 on C16 axial | 7.4

CN(C)c1nnn(C(=O)OC(=O)N/C=N/O)n1

- 1: C1-N2-C4-N5 24°; N6-N7-C8-O9 173°; N7-C8-O10-C11 -67°; C8-O10-C11-O12 -12°; O10-C11-N13-C14 178° | 0.0
- 2: C1-N2-C4-N5 23°; N6-N7-C8-O9 11°; N7-C8-O10-C11 63°; C8-O10-C11-O12 18°; O10-C11-N13-C14 -178° | 1.4
- 3: C1-N2-C4-N5 25°; N6-N7-C8-O9 -174°; N7-C8-O10-C11 -153°; C8-O10-C11-O12 31°; O10-C11-N13-C14 -175° | 2.0
- 4: C1-N2-C4-N5 169°; N6-N7-C8-O9 4°; N7-C8-O10-C11 -157°; C8-O10-C11-O12 35°; O10-C11-N13-C14 -174° | 4.9
- 5: C1-N2-C4-N5 -170°; N6-N7-C8-O9 -173°; N7-C8-O10-C11 69°; C8-O10-C11-O12 12°; O10-C11-N13-C14 5° | 5.4

C=CO[C@@H](/C=C/[S@](C)=O)CC(=O)O

- 1: C1-C2-O3-C4 -8°; C2-O3-C4-C5 82°; O3-C4-C5-C6 7°; C5-C6-S7-C8 117°; O3-C4-C10-C11 68° | 0.0
- 2: C1-C2-O3-C4 -165°; C2-O3-C4-C5 83°; O3-C4-C5-C6 4°; C5-C6-S7-C8 118°; O3-C4-C10-C11 70° | 2.8
- 3: C1-C2-O3-C4 -1°; C2-O3-C4-C5 159°; O3-C4-C5-C6 0°; C5-C6-S7-C8 118°; O3-C4-C10-C11 174° | 7.8
- 4: C1-C2-O3-C4 159°; C2-O3-C4-C5 162°; O3-C4-C5-C6 1°; C5-C6-S7-C8 117°; O3-C4-C10-C11 170° | 8.5
- 5: C1-C2-O3-C4 -1°; C2-O3-C4-C5 157°; O3-C4-C5-C6 131°; C5-C6-S7-C8 118°; O3-C4-C10-C11 161° | 9.2